Calculated positions (Å), relaxed molecules. Atoms in the order of the SMILES, hydrogens last

atom x y z
C1 -1.583 -1.110 -1.459
C2 -0.839 -1.117 -0.353
C3 0.459 -0.390 -0.226
S4 0.278 0.931 1.035
C5 -0.916 1.922 0.232
C6 -1.796 2.687 0.882
C7 -2.742 3.597 0.170
O8 -4.099 3.277 0.455
C9 1.670 -1.290 0.116
C10 2.951 -0.457 0.114
C11 1.783 -2.359 -0.973
C12 1.510 -1.971 1.474
H13 -2.527 -1.635 -1.505
H14 -1.263 -0.582 -2.348
H15 -1.189 -1.640 0.530
H16 0.680 0.113 -1.172
H17 -0.870 1.937 -0.852
H18 -1.861 2.652 1.964
H19 -2.548 3.563 -0.907
H20 -2.616 4.627 0.501
H21 -4.216 2.342 0.275
H22 3.073 0.064 -0.837
H23 3.814 -1.110 0.255
H24 2.953 0.285 0.909
H25 2.663 -2.977 -0.792
H26 0.907 -3.006 -0.992
H27 1.887 -1.901 -1.959
H28 2.381 -2.595 1.675
H29 0.630 -2.615 1.501
H30 1.425 -1.244 2.281

Bonds of each atom but hydrogen, with their lengths:
C1: C2 1.333, H13 1.081, H14 1.082
C2: C1 1.333, C3 1.493, H15 1.084
C3: C2 1.493, S4 1.835, C9 1.547, H16 1.094
S4: C3 1.835, C5 1.747
C5: S4 1.747, C6 1.335, H17 1.085
C6: C5 1.335, C7 1.493, H18 1.085
C7: C6 1.493, O8 1.423, H19 1.095, H20 1.089
O8: C7 1.423, H21 0.959
C9: C3 1.547, C10 1.528, C11 1.530, C12 1.528
C10: C9 1.528, H22 1.091, H23 1.091, H24 1.087
C11: C9 1.530, H25 1.090, H26 1.089, H27 1.092
C12: C9 1.528, H28 1.090, H29 1.091, H30 1.089

Double bonds: C1=C2, C5=C6

SMILES: C=C[C@@H](S/C=C/CO)C(C)(C)C

atom x y z
C1 1.309 2.551 -2.890
C2 0.897 2.064 -1.864
C3 0.426 1.515 -0.637
C4 -0.271 0.375 -0.562
C5 -0.781 -0.204 0.723
C6 -2.296 -0.117 0.723
O7 -3.029 -1.071 0.794
C8 -0.322 -1.649 0.938
C9 1.127 -1.736 1.097
C10 2.323 -1.774 1.234
H11 1.666 2.971 -3.797
H12 0.668 2.059 0.268
H13 -0.498 -0.174 -1.469
H14 -0.432 0.425 1.548
H15 -2.701 0.906 0.638
H16 -0.821 -2.058 1.816
H17 -0.642 -2.258 0.092
H18 3.377 -1.823 1.348

Bonds of each atom but hydrogen, with their lengths:
C1: C2 1.208, H11 1.061
C2: C1 1.208, C3 1.424
C3: C2 1.424, C4 1.338, H12 1.083
C4: C3 1.338, C5 1.499, H13 1.084
C5: C4 1.499, C6 1.517, C8 1.531, H14 1.095
C6: C5 1.517, O7 1.205, H15 1.104
O7: C6 1.205
C8: C5 1.531, C9 1.460, H16 1.090, H17 1.090
C9: C8 1.460, C10 1.204
C10: C9 1.204, H18 1.061

Double bonds: C3=C4, C6=O7
Triple bonds: C1#C2, C9#C10

SMILES: C#C/C=C/[C@@H](C=O)CC#C

atom x y z
C1 -1.543 3.660 1.526
C2 -0.637 2.669 1.415
C3 -0.792 1.650 0.378
C4 -0.191 0.448 0.352
C5 -0.363 -0.581 -0.672
C6 -1.096 -0.386 -1.854
C7 -1.222 -1.391 -2.790
C8 -0.614 -2.632 -2.580
O9 -0.795 -3.550 -3.566
C10 -0.168 -4.806 -3.390
C11 0.120 -2.851 -1.421
C12 0.237 -1.824 -0.485
C13 0.508 2.624 2.322
C14 1.780 2.144 2.212
C15 2.459 2.505 3.417
C16 1.553 3.174 4.169
O17 0.362 3.259 3.523
H18 -2.392 3.699 0.858
H19 -1.451 4.424 2.282
H20 -1.499 1.909 -0.401
H21 0.470 0.180 1.167
H22 -1.566 0.568 -2.049
H23 -1.783 -1.238 -3.702
H24 -0.411 -5.388 -4.273
H25 0.914 -4.699 -3.310
H26 -0.548 -5.315 -2.503
H27 0.601 -3.798 -1.232
H28 0.811 -2.001 0.415
H29 2.190 1.630 1.362
H30 3.479 2.295 3.683
H31 1.588 3.622 5.144

Bonds of each atom but hydrogen, with their lengths:
C1: C2 1.347, H18 1.081, H19 1.079
C2: C1 1.347, C3 1.462, C13 1.461
C3: C2 1.462, C4 1.344, H20 1.083
C4: C3 1.344, C5 1.462, H21 1.083
C5: C4 1.462, C6 1.404, C12 1.393
C6: C5 1.404, C7 1.379, H22 1.081
C7: C6 1.379, C8 1.398, H23 1.082
C8: C7 1.398, O9 1.359, C11 1.389
O9: C8 1.359, C10 1.415
C10: O9 1.415, H24 1.085, H25 1.090, H26 1.091
C11: C8 1.389, C12 1.394, H27 1.079
C12: C5 1.393, C11 1.394, H28 1.082
C13: C2 1.461, C14 1.364, O17 1.366
C14: C13 1.364, C15 1.429, H29 1.075
C15: C14 1.429, C16 1.354, H30 1.075
C16: C15 1.354, O17 1.358, H31 1.074
O17: C13 1.366, C16 1.358

Double bonds: C1=C2, C3=C4
Aromatic bonds: C5:C6, C5:C12, C6:C7, C7:C8, C8:C11, C11:C12, C13:C14, C13:O17, C14:C15, C15:C16, C16:O17

SMILES: C=C(/C=C/c1ccc(OC)cc1)c1ccco1

atom x y z
N1 0.418 4.438 -1.030
C2 0.565 3.292 -1.008
C3 0.722 1.840 -0.970
C4 -0.549 1.131 -0.603
C5 -1.743 1.672 -0.357
C6 -2.790 0.620 -0.114
C7 -1.952 -0.646 0.128
C8 -0.597 -0.383 -0.563
C9 0.577 -1.018 0.134
C10 0.940 -0.638 1.426
C11 2.034 -1.241 2.029
N12 2.781 -2.183 1.444
C13 2.430 -2.543 0.210
C14 1.351 -1.996 -0.479
H15 1.070 1.503 -1.950
H16 1.515 1.593 -0.261
H17 -1.952 2.732 -0.386
H18 -3.442 0.857 0.726
H19 -3.429 0.519 -0.995
H20 -2.428 -1.557 -0.231
H21 -1.777 -0.763 1.198
H22 -0.618 -0.759 -1.593
H23 0.381 0.123 1.955
H24 2.330 -0.956 3.030
H25 3.042 -3.305 -0.256
H26 1.124 -2.332 -1.481

Bonds of each atom but hydrogen, with their lengths:
N1: C2 1.156
C2: N1 1.156, C3 1.461
C3: C2 1.461, C4 1.501, H15 1.093, H16 1.092
C4: C3 1.501, C5 1.334, C8 1.515
C5: C4 1.334, C6 1.504, H17 1.081
C6: C5 1.504, C7 1.537, H18 1.089, H19 1.093
C7: C6 1.537, C8 1.544, H20 1.089, H21 1.091
C8: C4 1.515, C7 1.544, C9 1.506, H22 1.097
C9: C8 1.506, C10 1.395, C14 1.390
C10: C9 1.395, C11 1.387, H23 1.082
C11: C10 1.387, N12 1.337, H24 1.082
N12: C11 1.337, C13 1.333
C13: N12 1.333, C14 1.392, H25 1.083
C14: C9 1.390, C13 1.392, H26 1.081

Double bond: C4=C5
Triple bond: N1#C2
Aromatic bonds: C9:C10, C9:C14, C10:C11, C11:N12, N12:C13, C13:C14

SMILES: N#CCC1=CCC[C@@H]1c1ccncc1